## Computed conformers (isolated molecules, atoms numbered as in the SMILES, hydrogens last, ±0.1 kcal/mol)

### C#CCC1=C[C@H](CF)C1

conformer: shape | relative energy (kcal/mol)
1: C2-C3-C4-C5 125°; C5-C6-C7-F8 -170° | 0.00
2: C2-C3-C4-C5 124°; C5-C6-C7-F8 72° | 0.03
3: C2-C3-C4-C5 -123°; C5-C6-C7-F8 70° | 0.15

### CC(=O)[C@H](O)[C@H](C)O

1: C1-C2-C4-O5 173°; C2-C4-O5-H13 9°; C2-C4-C6-C7 180°; C4-C6-O8-H18 56°; hydrogen bond O5-H···O3 1.96 Å | 0.00
2: C1-C2-C4-O5 -65°; C2-C4-O5-H13 -85°; C2-C4-C6-C7 -174°; C4-C6-O8-H18 -70°; hydrogen bond O5-H···O8 2.20 Å; hydrogen bond O8-H···O3 2.14 Å | 2.26
3: C1-C2-C4-O5 -150°; C2-C4-O5-H13 -24°; C2-C4-C6-C7 -66°; C4-C6-O8-H18 -46°; hydrogen bond O5-H···O3 2.06 Å; hydrogen bond O8-H···O5 2.17 Å | 2.30
4: C1-C2-C4-O5 -175°; C2-C4-O5-H13 -2°; C2-C4-C6-C7 52°; C4-C6-O8-H18 -178°; hydrogen bond O5-H···O3 1.95 Å | 2.49
5: C1-C2-C4-O5 11°; C2-C4-O5-H13 -83°; C2-C4-C6-C7 -169°; C4-C6-O8-H18 174°; hydrogen bond O5-H···O8 2.16 Å | 3.50

### CC(C)(F)/C(=C/C(F)F)[C@H](Oc1nncn1C(F)(F)F)C(N)=O

1: C1-C2-C5-C6 21°; C5-C6-C7-F8 133°; C2-C5-C10-O11 -128°; C5-C10-O11-C12 171°; C10-O11-C12-N13 -17° | 0.00
2: C1-C2-C5-C6 -135°; C5-C6-C7-F8 -80°; C2-C5-C10-O11 46°; C5-C10-O11-C12 165°; C10-O11-C12-N13 -24° | 1.70
3: C1-C2-C5-C6 67°; C5-C6-C7-F8 -172°; C2-C5-C10-O11 63°; C5-C10-O11-C12 82°; C10-O11-C12-N13 1° | 2.02
4: C1-C2-C5-C6 23°; C5-C6-C7-F8 -102°; C2-C5-C10-O11 -137°; C5-C10-O11-C12 150°; C10-O11-C12-N13 3°; hydrogen bond N22-H···N13 2.21 Å | 2.04

### CC(C)(F)/C(=C\C(F)F)[C@H](Oc1nncn1C(F)(F)F)C(N)=O

1: C1-C2-C5-C6 67°; C5-C6-C7-F8 -130°; C2-C5-C10-O11 -172°; C5-C10-O11-C12 147°; C10-O11-C12-N13 12°; hydrogen bond N22-H···N13 2.14 Å | 0.00
2: C1-C2-C5-C6 -82°; C5-C6-C7-F8 56°; C2-C5-C10-O11 -165°; C5-C10-O11-C12 149°; C10-O11-C12-N13 10°; hydrogen bond N22-H···N13 2.15 Å | 0.96
3: C1-C2-C5-C6 -96°; C5-C6-C7-F8 68°; C2-C5-C10-O11 -154°; C5-C10-O11-C12 147°; C10-O11-C12-N13 9°; hydrogen bond N22-H···N13 2.12 Å | 1.10
4: C1-C2-C5-C6 -128°; C5-C6-C7-F8 99°; C2-C5-C10-O11 -96°; C5-C10-O11-C12 141°; C10-O11-C12-N13 -12° | 1.58
5: C1-C2-C5-C6 -97°; C5-C6-C7-F8 127°; C2-C5-C10-O11 -153°; C5-C10-O11-C12 148°; C10-O11-C12-N13 9°; hydrogen bond N22-H···N13 2.11 Å | 1.72

### NCCC(=O)CC(=O)O

1: H10-N1-C2-C3 -79°; N1-C2-C3-C4 64°; C2-C3-C4-O5 11°; C3-C4-C6-C7 -155°; C4-C6-C7-O8 157°; hydrogen bond O9-H···O5 1.76 Å | 0.00
2: H10-N1-C2-C3 -75°; N1-C2-C3-C4 66°; C2-C3-C4-O5 1°; C3-C4-C6-C7 -75°; C4-C6-C7-O8 5° | 0.38
3: H10-N1-C2-C3 64°; N1-C2-C3-C4 52°; C2-C3-C4-O5 -131°; C3-C4-C6-C7 162°; C4-C6-C7-O8 -163°; hydrogen bond O9-H···O5 1.73 Å | 0.47
4: H10-N1-C2-C3 -76°; N1-C2-C3-C4 65°; C2-C3-C4-O5 11°; C3-C4-C6-C7 -171°; C4-C6-C7-O8 -101° | 0.78
5: H10-N1-C2-C3 179°; N1-C2-C3-C4 54°; C2-C3-C4-O5 -141°; C3-C4-C6-C7 58°; C4-C6-C7-O8 -10° | 0.88

### O=[N+]([O-])COCOCc1ccc(F)cc1

1: O1-N2-C4-O5 25°; N2-C4-O5-C6 90°; C4-O5-C6-O7 -61°; O5-C6-O7-C8 -78°; C6-O7-C8-C9 -180° | 0.00
2: O1-N2-C4-O5 -24°; N2-C4-O5-C6 -90°; C4-O5-C6-O7 62°; O5-C6-O7-C8 78°; C6-O7-C8-C9 180° | 0.03
3: O1-N2-C4-O5 -7°; N2-C4-O5-C6 83°; C4-O5-C6-O7 65°; O5-C6-O7-C8 67°; C6-O7-C8-C9 65° | 0.03
4: O1-N2-C4-O5 -172°; N2-C4-O5-C6 -83°; C4-O5-C6-O7 -66°; O5-C6-O7-C8 -68°; C6-O7-C8-C9 -173° | 0.79
5: O1-N2-C4-O5 -10°; N2-C4-O5-C6 83°; C4-O5-C6-O7 68°; O5-C6-O7-C8 70°; C6-O7-C8-C9 -178° | 1.03